Relaxed molecules: calculated positions (Å); atoms in no particular order

atom,x (Å),y (Å),z (Å)
C1,-1.806,1.584,1.694
C2,0.342,1.475,0.624
C3,-0.760,-0.549,1.306
C4,-2.906,2.355,2.198
C5,0.333,0.082,0.710
C6,-0.716,2.228,1.110
H7,1.617,0.529,-2.244
C8,1.226,-1.321,-1.236
H9,-0.702,3.306,1.045
O10,2.433,-1.945,-1.598
C11,1.479,-0.717,0.155
C12,0.136,-2.326,-1.157
N13,-3.793,2.981,2.600
H14,1.192,1.977,0.179
H15,-0.121,0.206,-1.992
H16,-0.781,-1.627,1.386
N17,-0.705,-3.114,-1.071
H18,-2.672,-0.300,2.251
H19,1.736,-1.543,0.817
H20,2.365,-0.091,0.051
H21,2.350,-2.246,-2.510
Cl22,0.734,-0.904,-3.878
C23,0.842,-0.233,-2.234
C24,-1.826,0.192,1.793

Bonds of each atom but hydrogen, with their lengths:
C1: C4 1.435, C6 1.394, C24 1.396
C2: C5 1.396, C6 1.387, H14 1.083
C3: C5 1.396, H16 1.081, C24 1.387
C4: C1 1.435, N13 1.158
C5: C2 1.396, C3 1.396, C11 1.503
C6: C1 1.394, C2 1.387, H9 1.080
C8: O10 1.406, C11 1.537, C12 1.485, C23 1.526
O10: C8 1.406, H21 0.964
C11: C5 1.503, C8 1.537, H19 1.089, H20 1.090
C12: C8 1.485, N17 1.156
N13: C4 1.158
N17: C12 1.156
Cl22: C23 1.779
C23: H7 1.087, C8 1.526, H15 1.086, Cl22 1.779
C24: C1 1.396, C3 1.387, H18 1.081

Triple bonds: C4#N13, C12#N17
Aromatic bonds: C1:C6, C1:C24, C2:C5, C2:C6, C3:C5, C3:C24

SMILES: N#Cc1ccc(C[C@@](O)(C#N)CCl)cc1

Atoms in the order of the SMILES: N13, C4, C1, C24, C3, C5, C11, C8, O10, C12, N17, C23, Cl22, C2, C6

atom,x (Å),y (Å),z (Å)
H1,-1.193,-1.348,-1.537
N2,0.992,2.146,-0.310
H3,-1.595,-0.538,1.404
C4,-1.573,-1.575,-0.553
C5,-0.656,-2.294,0.400
N6,0.116,0.072,0.318
H7,-1.081,-2.986,1.109
H8,0.328,-2.555,0.038
H9,-2.632,-1.768,-0.497
O10,2.679,0.777,0.222
N11,2.331,1.887,-0.162
O12,3.067,2.814,-0.432
C13,-0.118,1.316,-0.095
C14,-0.949,-0.841,0.592
H15,1.074,-0.187,0.503
S16,-1.596,1.993,-0.381
H17,0.811,3.088,-0.621

Bonds of each atom but hydrogen, with their lengths:
N2: N11 1.372, C13 1.403, H17 1.008
C4: H1 1.079, C5 1.505, H9 1.078, C14 1.496
C5: C4 1.505, H7 1.078, H8 1.080, C14 1.495
N6: C13 1.331, C14 1.429, H15 1.009
O10: N11 1.225
N11: N2 1.372, O10 1.225, O12 1.214
O12: N11 1.214
C13: N2 1.403, N6 1.331, S16 1.651
C14: H3 1.081, C4 1.496, C5 1.495, N6 1.429
S16: C13 1.651

Double bonds: N11=O12, C13=S16

SMILES: O=[N+]([O-])NC(=S)NC1CC1

Atoms in the order of the SMILES: O12, N11, O10, N2, C13, S16, N6, C14, C5, C4